Calculated proton affinities (isolated molecules, 298.15 K, from a machine-learned potential, ±2 kJ/mol):

CSCC=CN[N+](=O)[O-]:

ion formed: atom; proton affinity (kJ/mol)
C[SH+]CC=CN[N+](=O)[O-]: S; 820.6
CSCC=C[NH2+][N+](=O)[O-]: N; 810.0

CNS(=O)(=O)CC#N:

CNS(=O)(=O)CC#[NH+]: N; 773.1
CNS(=O)(=[OH+])CC#N: O; 759.5

C=CCCC(C=C)C=O:

C=CCCC(C=C)C=[OH+]: O; 822.0

Oc1cc(F)n[nH]1:

Oc1cc(F)[nH+][nH]1: N; 873.1
[OH2+]c1cc(F)n[nH]1: O; 654.3

Cc1coc(CCO)n1:

Cc1coc(CCO)[nH+]1: N; 941.7

C1=CC(C2CO2)OOC1:

C1=CC(C2C[OH+]2)OOC1: O; 849.0
C1=CC(C2CO2)[OH+]OC1: O; 778.5

COc1cnn[nH]1:

COc1c[nH+]n[nH]1: N; 914.8
COc1cn[nH+][nH]1: N; 874.7
C[OH+]c1cnn[nH]1: O; 686.6

CC#CN1C=CCC1:

CC#C[NH+]1C=CCC1: N; 882.2